Computed acidities (gas phase, 298.15 K, machine-learned potential, ±0.4 kcal/mol)

NC=C[N+](=O)[O-]:

ion formed,atom,deprotonation enthalpy (kcal/mol)
[NH-]C=C[N+](=O)[O-],N,342.1

CCC(O)=CC(F)(F)F:

ion formed,atom,deprotonation enthalpy (kcal/mol)
CCC([O-])=CC(F)(F)F,O,340.4

O=C(O)CC(=O)OCO:

ion formed,atom,deprotonation enthalpy (kcal/mol)
O=C(O)[CH-]C(=O)OCO,C,328.8
O=C([O-])CC(=O)OCO,O,333.0

C#CC1CNCS1:

ion formed,atom,deprotonation enthalpy (kcal/mol)
[C-]#CC1CNCS1,C,371.6

CC1(O)SCCCC1N:

ion formed,atom,deprotonation enthalpy (kcal/mol)
CC1([O-])SCCCC1N,O,355.0
CC1(O)SCCCC1[NH-],N,376.0

NCCC1CCC1:

ion formed,atom,deprotonation enthalpy (kcal/mol)
[NH-]CCC1CCC1,N,395.7

CSCC(=N)O:

ion formed,atom,deprotonation enthalpy (kcal/mol)
CSCC(=N)[O-],O,345.5